Computed positions (Å), a relaxed molecule. Atoms in the order of the SMILES, hydrogens last

C=C(CN)CO/C=C/[N+](=O)[O-]

21
C=C(CN)CO/C=C/[N+](=O)[O-]
C -0.555 -2.726 -0.590
C -0.117 -1.679 0.107
C 0.408 -1.799 1.509
N 1.794 -1.332 1.560
C -0.088 -0.311 -0.493
O -0.919 0.540 0.314
C -0.961 1.821 -0.033
C -0.315 2.394 -1.059
N -0.484 3.807 -1.280
O -1.223 4.448 -0.544
O 0.143 4.280 -2.221
H -0.938 -2.614 -1.595
H -0.541 -3.723 -0.169
H 0.269 -2.829 1.852
H -0.180 -1.152 2.160
H 2.406 -2.007 1.121
H 2.100 -1.233 2.518
H -0.472 -0.318 -1.514
H 0.927 0.090 -0.478
H -1.598 2.415 0.605
H 0.347 1.930 -1.766

Bonds of each atom but hydrogen, with their lengths:
C1: C2 1.332, H12 1.081, H13 1.082
C2: C1 1.332, C3 1.502, C5 1.494
C3: C2 1.502, N4 1.463, H14 1.094, H15 1.090
N4: C3 1.463, H16 1.011, H17 1.011
C5: C2 1.494, O6 1.437, H18 1.091, H19 1.091
O6: C5 1.437, C7 1.328
C7: O6 1.328, C8 1.341, H20 1.080
C8: C7 1.341, N9 1.440, H21 1.074
N9: C8 1.440, O10 1.224, O11 1.226
O10: N9 1.224
O11: N9 1.226

Double bonds: C1=C2, C7=C8, N9=O10

C7=C8 E: O6 and N9 on opposite sides